Computed conformers (gas phase, atoms numbered as in the SMILES, hydrogens last, ±0.4 kJ/mol):

O=C(Nc1ccnnc1)c1cccc2ncnnc12

conformer	shape	relative energy (kJ/mol)
1	O1-C2-N3-C4 0°; C2-N3-C4-C5 -1°; O1-C2-C10-C11 0°; hydrogen bond N3-H···N18 1.87 Å	0.0
2	O1-C2-N3-C4 0°; C2-N3-C4-C5 -180°; O1-C2-C10-C11 0°; hydrogen bond N3-H···N18 1.86 Å	5.0

OOCCCc1ccccc1

conformer	shape	relative energy (kJ/mol)
1	H12-O1-O2-C3 -106°; O1-O2-C3-C4 66°; O2-C3-C4-C5 51°; C3-C4-C5-C6 -79°; C4-C5-C6-C7 -69°	0.0
2	H12-O1-O2-C3 -115°; O1-O2-C3-C4 -63°; O2-C3-C4-C5 -54°; C3-C4-C5-C6 -61°; C4-C5-C6-C7 -78°	0.7
3	H12-O1-O2-C3 -112°; O1-O2-C3-C4 -174°; O2-C3-C4-C5 62°; C3-C4-C5-C6 60°; C4-C5-C6-C7 82°	2.4
4	H12-O1-O2-C3 -103°; O1-O2-C3-C4 -179°; O2-C3-C4-C5 -58°; C3-C4-C5-C6 -56°; C4-C5-C6-C7 -76°	2.7

CC(C)(C)n1nc(Cc2nncs2)cc1CO

conformer	shape	relative energy (kJ/mol)
1	C1-C2-N5-N6 -158°; N6-C7-C8-C9 -96°; C7-C8-C9-N10 -131°; C14-C15-C16-O17 -111°; C15-C16-O17-H33 57°	0.0
2	C1-C2-N5-N6 -40°; N6-C7-C8-C9 99°; C7-C8-C9-N10 123°; C14-C15-C16-O17 -111°; C15-C16-O17-H33 58°	0.1
3	C1-C2-N5-N6 -35°; N6-C7-C8-C9 -77°; C7-C8-C9-N10 -133°; C14-C15-C16-O17 -113°; C15-C16-O17-H33 59°	0.2
4	C1-C2-N5-N6 11°; N6-C7-C8-C9 -105°; C7-C8-C9-N10 -116°; C14-C15-C16-O17 -93°; C15-C16-O17-H33 50°	3.5

O=C(/C=C\C(F)F)CC(F)(F)F

conformer	shape	relative energy (kJ/mol)
1	O1-C2-C3-C4 17°; C3-C4-C5-F6 -103°; O1-C2-C8-C9 -114°; C2-C8-C9-F10 53°	0.0
2	O1-C2-C3-C4 14°; C3-C4-C5-F6 -97°; O1-C2-C8-C9 -113°; C2-C8-C9-F10 174°	0.1
3	O1-C2-C3-C4 15°; C3-C4-C5-F6 137°; O1-C2-C8-C9 -2°; C2-C8-C9-F10 61°	2.6
4	O1-C2-C3-C4 2°; C3-C4-C5-F6 126°; O1-C2-C8-C9 -5°; C2-C8-C9-F10 62°	2.8

COc1ccc(/C=C\C=N\c2ccccc2)cc1

conformer	shape	relative energy (kJ/mol)
1	C1-O2-C3-C4 180°; C5-C6-C7-C8 -141°; C7-C8-C9-N10 -175°; C9-N10-C11-C12 -44°	0.0
2	C1-O2-C3-C4 178°; C5-C6-C7-C8 39°; C7-C8-C9-N10 -174°; C9-N10-C11-C12 140°	0.2
3	C1-O2-C3-C4 -178°; C5-C6-C7-C8 -36°; C7-C8-C9-N10 173°; C9-N10-C11-C12 -42°	0.2

C=CCC(=S)CNC(C)=O

conformer	shape	relative energy (kJ/mol)
1	C1-C2-C3-C4 -106°; C2-C3-C4-S5 -98°; C3-C4-C6-N7 73°; C4-C6-N7-C8 -102°; C6-N7-C8-C9 -179°	0.0
2	C1-C2-C3-C4 -105°; C2-C3-C4-S5 -97°; C3-C4-C6-N7 73°; C4-C6-N7-C8 -100°; C6-N7-C8-C9 178°	0.2
3	C1-C2-C3-C4 -128°; C2-C3-C4-S5 -83°; C3-C4-C6-N7 -60°; C4-C6-N7-C8 95°; C6-N7-C8-C9 -176°	2.0
4	C1-C2-C3-C4 107°; C2-C3-C4-S5 -112°; C3-C4-C6-N7 62°; C4-C6-N7-C8 -100°; C6-N7-C8-C9 179°	3.2